**House of single atoms of C and F, C8F8, computed**

Start (Å):
F -2.80 0.01 0.03
C -1.54 0.03 0.03
F -0.18 -0.03 -0.03
C 1.09 -0.00 -0.01
F 2.45 0.09 -0.05
C 2.74 1.08 -0.13
F 2.81 2.30 -0.00
C 2.75 3.58 0.04
F 2.03 4.59 -0.14
C 0.96 5.45 -0.10
F 0.08 6.42 -0.05
C -0.79 5.69 0.04
F -1.77 4.82 0.02
C -2.56 3.83 -0.10
F -2.67 2.71 0.06
C -2.76 1.32 0.07

Relaxed: C3F3, C2F2, C2F and CF2
Energy released: 1713 kcal/mol, ±2%

Relaxed positions (Å):
F -4.04 -1.30 -0.24
C -3.45 -0.17 -0.20
F -0.16 0.84 -0.21
C 0.98 0.26 -0.14
F 3.18 -0.86 -0.01
C 2.04 -0.28 -0.08
F 1.43 3.16 0.92
C 2.15 4.19 0.49
F 3.15 3.78 -0.26
C 1.47 5.37 0.15
F 0.31 7.51 -0.23
C 0.90 6.41 -0.03
F -1.68 3.78 0.94
C -1.73 4.47 -0.15
F -1.35 3.64 -1.08
C -3.36 1.09 -0.18

**Stick-man of single atoms of C, H, N and O, C3H7N3O6**

Start (Å):
O (1.33, 0.02, 0.04); N (0.64, 1.10, -0.03); H (-0.69, 1.04, -0.03); C (-1.24, -0.04, -0.07); H (-0.69, -1.11, 0.03); C (0.74, -1.12, 0.02); H (0.01, -2.64, 0.03); O (0.00, -3.84, -0.10); H (0.06, -5.08, -0.03); H (-3.06, -1.92, -0.05); O (-1.58, -2.16, 0.08); O (1.94, -1.15, 0.01); O (3.03, -0.27, 0.01); H (-2.07, -8.56, -0.02); O (-1.38, -7.62, 0.01); H (-0.92, -6.65, 0.12); C (1.00, -6.59, 0.05); N (1.63, -7.60, -0.03); N (2.20, -8.66, -0.03)

Relaxed: C2H2NO2, 2 H2O (water), CN2, HO and O
Energy released: 3018 kJ/mol, ±2%

Relaxed positions (Å):
O -0.06 -1.19 1.49
N -1.31 -0.49 1.77
H -2.68 0.51 0.76
C -1.75 -0.04 0.67
H -1.27 -0.22 -0.29
C 0.30 -1.91 2.51
H 1.33 -3.26 -0.20
O 0.65 -3.61 -0.81
H 1.11 -4.24 -1.38
H -0.23 -2.29 -1.65
O -0.72 -1.53 -2.04
O 1.27 -2.58 2.60
O 2.54 -2.48 0.99
H -1.33 -6.06 0.70
O -0.55 -6.06 0.14
H -0.33 -5.13 0.01
C 1.57 -6.26 -2.02
N 1.33 -7.44 -1.76
N 1.08 -8.58 -1.49

Heated to 2200 K, 1.5 ps at each temperature: CN2O, CO2, CHN, 2 H2O (water), HO and H

**Tree of single atoms of C, Cl and Mg, C4Cl4Mg4**

Start (Å):
C -0.02 0.00 -0.01
Cl -0.07 2.17 -0.07
Mg -0.10 4.15 -0.03
C -0.05 6.14 0.04
Cl 0.06 8.32 -0.03
Mg 0.07 10.50 -0.07
C -4.56 4.45 -0.03
Cl -2.20 3.78 -0.05
Mg 2.07 3.63 0.05
C 4.59 4.48 -0.01
Cl -3.05 8.20 -0.07
Mg 2.92 8.23 0.16

Relaxed: C4Cl4Mg3 and Mg
Energy released: 2196 kJ/mol, ±2%

Heated to 2200 K, 1.5 ps at each temperature: C4Cl4Mg4

**Tree of single atoms of S, S12**

Start (Å):
S (-0.09, 0.05, -0.07); S (-0.04, 1.96, 0.07); S (0.03, 3.98, 0.05); S (0.04, 5.81, 0.04); S (-0.04, 7.75, 0.05); S (0.04, 9.76, 0.08); S (-4.15, 4.13, -0.12); S (-2.12, 3.47, -0.00); S (2.08, 3.41, 0.01); S (4.27, 4.31, -0.00); S (-2.83, 7.72, -0.04); S (2.64, 7.70, -0.02)

Relaxed: 2 S4 and 2 S2
Energy released: 1215 kJ/mol, ±2%

Relaxed positions (Å):
S 1.20 1.03 -0.70
S -0.62 0.67 -0.32
S -0.51 4.31 -1.15
S -1.26 6.05 -1.31
S 2.00 8.02 -0.19
S 2.57 8.44 1.57
S -3.12 2.79 1.76
S -3.79 3.08 0.02
S 0.17 4.19 0.86
S -0.26 5.87 1.63
S 0.81 9.17 -1.10
S 2.62 6.43 -1.03